**Conformers, computed (gas phase, atoms numbered as in the SMILES, hydrogens last, ±0.004 eV)**

COC(=O)c1nc(O[C@H](F)n2cc(C(N)=O)nc2Cl)nnc1F

conformer: shape | energy above the lowest (eV)
1: C1-O2-C3-O4 1°; O2-C3-C5-N6 -30°; N6-C7-O8-C9 1°; C7-O8-C9-F10 -169°; O8-C9-N11-C12 -117° | 0.000
2: C1-O2-C3-O4 -1°; O2-C3-C5-N6 -40°; N6-C7-O8-C9 175°; C7-O8-C9-F10 -76°; O8-C9-N11-C12 48° | 0.014
3: C1-O2-C3-O4 -1°; O2-C3-C5-N6 -44°; N6-C7-O8-C9 178°; C7-O8-C9-F10 -78°; O8-C9-N11-C12 66° | 0.021
4: C1-O2-C3-O4 0°; O2-C3-C5-N6 -149°; N6-C7-O8-C9 4°; C7-O8-C9-F10 -169°; O8-C9-N11-C12 44° | 0.035
5: C1-O2-C3-O4 -1°; O2-C3-C5-N6 -161°; N6-C7-O8-C9 5°; C7-O8-C9-F10 -168°; O8-C9-N11-C12 -116° | 0.086

COC(=O)c1nc(O/C=N/O)cnc1C(F)F

1: C1-O2-C3-O4 1°; O2-C3-C5-N6 -27°; N6-C7-O8-C9 4°; C7-O8-C9-N10 -174°; C9-N10-O11-H22 -180° | 0.000
2: C1-O2-C3-O4 5°; O2-C3-C5-N6 -128°; N6-C7-O8-C9 -6°; C7-O8-C9-N10 173°; C9-N10-O11-H22 -180° | 0.007
3: C1-O2-C3-O4 0°; O2-C3-C5-N6 -60°; N6-C7-O8-C9 0°; C7-O8-C9-N10 175°; C9-N10-O11-H22 180° | 0.034
4: C1-O2-C3-O4 5°; O2-C3-C5-N6 -137°; N6-C7-O8-C9 -6°; C7-O8-C9-N10 170°; C9-N10-O11-H22 180° | 0.042

COC(=O)c1nc(O/C=N\O)cnc1C(F)F

1: C1-O2-C3-O4 0°; O2-C3-C5-N6 29°; N6-C7-O8-C9 -4°; C7-O8-C9-N10 178°; C9-N10-O11-H22 180° | 0.000
2: C1-O2-C3-O4 -4°; O2-C3-C5-N6 126°; N6-C7-O8-C9 4°; C7-O8-C9-N10 -177°; C9-N10-O11-H22 -180° | 0.006
3: C1-O2-C3-O4 0°; O2-C3-C5-N6 58°; N6-C7-O8-C9 -3°; C7-O8-C9-N10 179°; C9-N10-O11-H22 180° | 0.032
4: C1-O2-C3-O4 5°; O2-C3-C5-N6 -137°; N6-C7-O8-C9 -6°; C7-O8-C9-N10 175°; C9-N10-O11-H22 180° | 0.041

COC(=O)c1nc(Oc2ncncc2C(C)(C)CN)ns1

1: C1-O2-C3-O4 0°; O2-C3-C5-N6 -176°; N6-C7-O8-C9 54°; C7-O8-C9-N10 37°; C13-C14-C15-C16 -1° | 0.000
2: C1-O2-C3-O4 0°; O2-C3-C5-N6 -176°; N6-C7-O8-C9 -41°; C7-O8-C9-N10 -49°; C13-C14-C15-C16 -116° | 0.021
3: C1-O2-C3-O4 0°; O2-C3-C5-N6 -178°; N6-C7-O8-C9 -48°; C7-O8-C9-N10 -40°; C13-C14-C15-C16 -115° | 0.023
4: C1-O2-C3-O4 0°; O2-C3-C5-N6 0°; N6-C7-O8-C9 -68°; C7-O8-C9-N10 -18°; C13-C14-C15-C16 -1° | 0.023
5: C1-O2-C3-O4 0°; O2-C3-C5-N6 2°; N6-C7-O8-C9 74°; C7-O8-C9-N10 12°; C13-C14-C15-C16 -123° | 0.063

COC(=O)c1nc(S(N)(=O)=O)cc(Cl)c1SC

1: C1-O2-C3-O4 -1°; O2-C3-C5-N6 76°; N6-C7-S8-N9 -43°; C7-S8-N9-H21 60°; C13-C15-S16-C17 90° | 0.000
2: C1-O2-C3-O4 -3°; O2-C3-C5-N6 105°; N6-C7-S8-N9 43°; C7-S8-N9-H21 -61°; C13-C15-S16-C17 -79° | 0.004
3: C1-O2-C3-O4 1°; O2-C3-C5-N6 -78°; N6-C7-S8-N9 -59°; C7-S8-N9-H21 104°; C13-C15-S16-C17 -90° | 0.051
4: C1-O2-C3-O4 0°; O2-C3-C5-N6 -72°; N6-C7-S8-N9 60°; C7-S8-N9-H21 122°; C13-C15-S16-C17 -90° | 0.053

COC(=O)c1nc([Si](C)(C)C)c(C(=O)Nc2cncnn2)[nH]1

1: C1-O2-C3-O4 0°; O2-C3-C5-N6 1°; N6-C7-Si8-C9 119°; C7-C12-C13-O14 171°; C12-C13-N15-C16 179° | 0.000
2: C1-O2-C3-O4 0°; O2-C3-C5-N6 -180°; N6-C7-Si8-C9 -2°; C7-C12-C13-O14 -176°; C12-C13-N15-C16 -178° | 0.061
3: C1-O2-C3-O4 0°; O2-C3-C5-N6 -2°; N6-C7-Si8-C9 -110°; C7-C12-C13-O14 -22°; C12-C13-N15-C16 -179° | 0.129
4: C1-O2-C3-O4 0°; O2-C3-C5-N6 179°; N6-C7-Si8-C9 10°; C7-C12-C13-O14 -24°; C12-C13-N15-C16 -179° | 0.214